**Vibrations, calculated (gas phase, harmonic)**

C#CC(=C)/C=C\SC, C7H8S

Frequencies (harmonic, cm-1): 42, 59, 120, 168, 170, 241, 257, 319, 380, 521, 604, 632, 659, 680, 704, 732, 747, 764, 817, 902, 948, 976, 984, 1003, 1226, 1333, 1355, 1390, 1436, 1480, 1492, 1603, 1646, 2164, 3050, 3141, 3151, 3155, 3159, 3175, 3260, 3463
Zero-point energy: 323.6 kJ/mol
Entropy at 298.15 K (vibrations below 60 cm^-1 counted as 60): 403.0 J/(mol K)
Rotational constants (GHz): 3.351, 1.062, 0.811

O/C(=C/CCl)CC1CC1, C7H11ClO

Frequencies (harmonic, cm-1): 35, 52, 78, 125, 163, 287, 326, 358, 375, 438, 453, 539, 607, 693, 777, 808, 826, 836, 856, 903, 936, 978, 1008, 1052, 1080, 1116, 1126, 1145, 1190, 1202, 1227, 1231, 1263, 1286, 1307, 1326, 1418, 1445, 1476, 1482, 1503, 1522, 1726, 3046, 3106, 3114, 3142, 3144, 3147, 3174, 3184, 3228, 3242, 3822
Zero-point energy: 442.2 kJ/mol
Entropy at 298.15 K (vibrations below 60 cm^-1 counted as 60): 415.9 J/(mol K)
Rotational constants (GHz): 1.621, 0.927, 0.664

CC#CC[C@H](C)OC(=O)Cc1ccc(C#N)cc1, C15H15NO2

Frequencies (harmonic, cm-1): 16, 22, 32, 52, 73, 87, 89, 99, 134, 144, 187, 215, 232, 238, 255, 301, 329, 374, 384, 403, 406, 424, 466, 473, 525, 549, 558, 617, 656, 694, 726, 769, 789, 829, 836, 852, 881, 908, 934, 966, 975, 988, 995, 1042, 1053, 1054, 1090, 1126, 1138, 1160, 1167, 1171, 1199, 1218, 1229, 1265, 1296, 1319, 1320, 1330, 1350, 1395, 1400, 1417, 1420, 1445, 1473, 1483, 1488, 1490, 1497, 1508, 1547, 1614, 1660, 1793, 2279, 2320, 3042, 3046, 3048, 3080, 3083, 3102, 3121, 3124, 3127, 3140, 3146, 3187, 3192, 3208, 3210
Zero-point energy: 694.4 kJ/mol
Entropy at 298.15 K (vibrations below 60 cm^-1 counted as 60): 579.5 J/(mol K)
Rotational constants (GHz): 0.693, 0.283, 0.226

NC(=O)C(=O)CC(=O)c1ccccc1, C10H9NO3

Frequencies (harmonic, cm-1): 22, 39, 58, 83, 112, 152, 176, 265, 295, 309, 380, 407, 416, 423, 464, 520, 572, 596, 613, 624, 664, 701, 741, 755, 771, 863, 872, 936, 966, 999, 1013, 1016, 1018, 1050, 1093, 1104, 1136, 1176, 1198, 1226, 1247, 1332, 1345, 1358, 1410, 1443, 1484, 1530, 1608, 1631, 1649, 1734, 1769, 1791, 3069, 3131, 3185, 3193, 3202, 3210, 3215, 3604, 3747
Zero-point energy: 458.8 kJ/mol
Entropy at 298.15 K (vibrations below 60 cm^-1 counted as 60): 473.1 J/(mol K)
Rotational constants (GHz): 1.851, 0.337, 0.326

CC(=O)N(C[C@]12CCCS[C@H]1CCN2)[C@H]1C[C@H](Cl)[C@@H]1C(=O)O, C15H23ClN2O3S

Frequencies (harmonic, cm-1): 19, 28, 35, 61, 73, 76, 88, 101, 122, 127, 140, 151, 171, 195, 218, 238, 260, 275, 302, 337, 345, 365, 369, 385, 416, 450, 460, 484, 514, 550, 571, 592, 599, 646, 652, 673, 695, 697, 724, 728, 754, 797, 827, 833, 840, 848, 870, 896, 920, 935, 944, 964, 972, 996, 1008, 1019, 1032, 1037, 1045, 1062, 1071, 1075, 1082, 1102, 1107, 1131, 1147, 1174, 1195, 1201, 1214, 1220, 1232, 1236, 1252, 1264, 1267, 1270, 1280, 1293, 1301, 1313, 1318, 1325, 1344, 1354, 1360, 1369, 1382, 1398, 1403, 1419, 1423, 1466, 1470, 1482, 1490, 1491, 1494, 1499, 1501, 1504, 1510, 1524, 1714, 1820, 3012, 3029, 3044, 3053, 3057, 3060, 3061, 3070, 3077, 3084, 3098, 3101, 3104, 3115, 3119, 3130, 3136, 3148, 3160, 3163, 3174, 3495, 3757
Zero-point energy: 994.5 kJ/mol
Entropy at 298.15 K (vibrations below 60 cm^-1 counted as 60): 641.7 J/(mol K)
Rotational constants (GHz): 0.399, 0.164, 0.149